# Vibrations, computed (gas phase, harmonic)

## CN(C)[C@@H]1CC(=O)N(c2ccccc2)C1, C12H16N2O

Frequencies (harmonic, cm-1): 38, 59, 86, 108, 120, 201, 220, 252, 262, 281, 295, 327, 344, 396, 415, 459, 505, 511, 554, 594, 622, 631, 679, 704, 760, 772, 844, 874, 916, 932, 949, 959, 984, 1004, 1016, 1054, 1068, 1080, 1092, 1107, 1108, 1138, 1158, 1175, 1180, 1202, 1209, 1251, 1259, 1265, 1288, 1310, 1317, 1335, 1367, 1371, 1394, 1431, 1444, 1470, 1480, 1494, 1497, 1502, 1511, 1519, 1534, 1539, 1632, 1652, 1774, 2916, 2941, 2946, 3016, 3054, 3087, 3091, 3097, 3132, 3137, 3141, 3184, 3192, 3207, 3214, 3255
Zero-point energy: 696.8 kJ/mol
Entropy at 298.15 K (vibrations below 60 cm^-1 counted as 60): 481.5 J/(mol K)
Rotational constants (GHz): 1.389, 0.329, 0.271

## C[SiH2]N(C)C, C3H11NSi

Frequencies (harmonic, cm-1): 52, 121, 171, 196, 218, 251, 306, 368, 511, 645, 720, 730, 770, 884, 941, 989, 1026, 1096, 1128, 1177, 1224, 1292, 1328, 1450, 1464, 1467, 1479, 1491, 1500, 1516, 1534, 2171, 2241, 2974, 2976, 3036, 3038, 3045, 3111, 3112, 3118, 3128
Zero-point energy: 358.8 kJ/mol
Entropy at 298.15 K (vibrations below 60 cm^-1 counted as 60): 363.8 J/(mol K)
Rotational constants (GHz): 6.362, 2.612, 2.044

## CS(=O)(=O)[N@@]1C[C@@H]1S, C3H7NO2S2

Frequencies (harmonic, cm-1): 48, 112, 177, 205, 216, 272, 311, 340, 355, 462, 521, 534, 675, 727, 807, 861, 883, 979, 986, 989, 1050, 1111, 1143, 1168, 1194, 1266, 1354, 1361, 1387, 1461, 1464, 1491, 2704, 3070, 3138, 3167, 3174, 3189, 3243
Zero-point energy: 284.7 kJ/mol
Entropy at 298.15 K (vibrations below 60 cm^-1 counted as 60): 391.2 J/(mol K)
Rotational constants (GHz): 3.198, 0.893, 0.841

## CS(=O)(=O)[N@@]1C[C@H]1S, C3H7NO2S2

Frequencies (harmonic, cm-1): 79, 162, 202, 222, 264, 296, 312, 340, 374, 470, 536, 562, 631, 641, 802, 845, 899, 974, 986, 994, 1033, 1106, 1137, 1174, 1192, 1288, 1357, 1364, 1382, 1462, 1469, 1503, 2708, 3062, 3133, 3168, 3170, 3183, 3236
Zero-point energy: 285.4 kJ/mol
Entropy at 298.15 K (vibrations below 60 cm^-1 counted as 60): 381.0 J/(mol K)
Rotational constants (GHz): 2.626, 1.181, 1.029